Calculated enthalpies of isomers of C15H33BN4O2Si (isolated molecules, 298.15 K, ±0.3 kcal/mol)

{"isomer": "CC[Si](C)(C)[C@@]12C[C@@H](CN[C@H]3CCCN3B(O)O)N[C@@H]1CCN2", "relative_enthalpy_kcal_per_mol": 0.0}
{"isomer": "CC[Si](C)(C)[C@@]12C[C@@H](CN[C@H]3CCCN3B(O)O)N[C@H]1CCN2", "relative_enthalpy_kcal_per_mol": 17.2}